Isomers, computed (gas phase, 298.15 K):

C15H12N2O3 (±4 kJ/mol)

isomer,ΔH relative to the lowest isomer listed (kJ/mol)
c1ccc2c(c1)c(OC1COOC1)cc1nnccc12,500
C#CNC(=O)c1ccc(OC)c2c(C(N)=O)cccc12,273
CCOc1cccc(C(=O)Oc2cccc(C#N)n2)c1,176
CC(=O)c1cccnc1C(=O)Nc1ccc(C=O)cc1,109
CCc1cc2c(C#N)c(C(N)=O)ccc2cc1C(=O)O,0

C9H11NO2 (±0.9 kJ/mol)

isomer,ΔH relative to the lowest isomer listed (kJ/mol)
CC(=O)N[C@@H]1C=C[C@H](C=O)C=C1,1
CC(=O)N[C@@H]1C=C[C@@H](C=O)C=C1,0

C11H17ClO (±2 kJ/mol)

isomer,ΔH relative to the lowest isomer listed (kJ/mol)
C=C[C@H](OC/C=C/CCl)C1CCC1,257
C#C[C@H]1CCC[C@H](CCO)[C@H](Cl)C1,194
CC(C)(C)CC[C@H](Cl)c1ccco1,57
Cl[C@]12CCO[C@H]1[C@H]1CCCC[C@@H]1C2,0